Bonds broken and formed (computed, isolated molecules, 298.15 K, bond dissociation enthalpies in kJ/mol, ±2 kJ/mol)

C=CC(O)Oc1ccccc1 + chlorine, ClCl -> OC(C=CCl)Oc1ccccc1 + hydrogen chloride, Cl: ΔH -119.8 kJ/mol
  broken: C-H in C=CC(O)Oc1ccccc1 468.3, Cl-Cl in chlorine, ClCl 242.0
  formed: C-Cl in OC(C=CCl)Oc1ccccc1 399.0, H-Cl in hydrogen chloride, Cl 431.1

NCc1ccc(-c2ccc(F)cc2)o1 + ammonia, N -> hydrazine, NN + Cc1ccc(-c2ccc(F)cc2)o1: ΔH 105.2 kJ/mol
  broken: N-C in NCc1ccc(-c2ccc(F)cc2)o1 286.1, N-H in ammonia, N 448.6
  formed: N-N in hydrazine, NN 273.5, C-H in Cc1ccc(-c2ccc(F)cc2)o1 356.0